Reaction energies (computed, gas phase, 298.15 K, ±0.04 eV)

| reaction | reaction enthalpy (eV) | ΔG (eV) | log10 K |
| --- | --- | --- | --- |
| COc1ccc(-c2ncccn2)cc1 + nitric acid (O[N+](=O)[O-]) = COc1ccc(-c2ncccn2)c([N+](=O)[O-])c1 + water (O) | -1.062 | -0.989 | 16.7 |